Computed geometry (gas phase, Å, at the energy minimum)

36
C13H18N4O
C -0.346 0.729 1.439
C -1.781 0.803 -1.049
H 2.032 1.901 2.569
H 3.860 -4.311 -1.496
C -2.386 -0.047 0.040
H -1.308 3.734 -1.961
C 0.168 1.651 0.315
H -1.619 -0.938 1.854
H 2.518 0.691 1.389
H -3.115 0.529 0.614
C 2.087 0.829 2.379
H -2.646 1.359 -3.074
C -2.433 1.747 -2.080
H -1.011 1.341 2.063
N 0.933 -3.440 -1.253
H -0.373 2.337 -2.548
H 0.663 2.522 0.748
H -1.040 0.205 -1.594
C 0.708 0.227 2.425
H 2.708 0.356 3.134
H 0.892 1.126 -0.310
C 1.530 -2.489 -0.478
C -1.054 2.021 -0.490
H -2.889 -0.942 -0.334
C -0.400 -1.518 0.272
H -3.323 2.231 -1.676
H -0.952 -2.364 -0.145
H 3.703 -2.215 0.006
C 2.884 -2.718 -0.472
N 1.844 -4.243 -1.718
H -1.761 2.548 0.163
N 0.870 -1.450 0.180
O 0.407 -0.593 3.266
N 3.024 -3.815 -1.245
C -1.182 2.656 -1.890
C -1.210 -0.462 0.959

Structure: CC(=O)[C@H]1C[C@H]2CC[C@@H]2C[C@H]1/C=N/c1c[nH]nn1

39
C15H19N3O2
N -3.320 -2.635 -0.848
C -2.252 -0.713 -0.583
O 1.501 -2.398 -2.997
C 0.454 1.620 2.511
H -1.915 0.407 1.857
H -0.744 -0.259 -3.479
C -1.371 -1.674 -0.969
C -0.014 1.126 1.144
H -1.396 -1.868 -3.754
C -1.733 1.562 -1.342
C -0.475 -1.285 -3.734
N -1.335 2.211 -2.213
H 1.861 -0.539 -0.933
H 0.199 0.866 3.260
H -0.001 -1.318 -4.709
C 1.952 -0.434 1.566
C 0.801 -0.443 -0.695
H 2.808 1.279 0.605
H 3.729 0.732 1.986
H 1.769 -0.781 2.586
H 0.335 1.850 0.398
H 0.512 -2.572 -0.721
H -0.084 2.527 2.789
C -2.234 0.747 -0.229
H 2.159 2.900 2.168
H -1.903 2.097 1.382
C 0.617 -0.247 0.824
H 0.447 0.427 -1.250
C 0.098 -1.696 -1.224
H -3.286 1.015 -0.114
H -0.071 -1.016 1.190
H 2.533 -1.213 1.071
C 1.965 1.883 2.512
H 2.340 1.821 3.534
C 2.715 0.882 1.619
C 0.459 -1.859 -2.705
C -1.539 1.106 1.106
O -3.471 -1.272 -0.498
N -2.111 -2.834 -1.111

Structure: CC(=O)[C@H]1C[C@H]2CCCC[C@@H]2C[C@@H](C#N)c2onnc21

39
C15H19N3O2
H -2.040 3.378 2.426
H -3.082 0.540 -0.621
H -3.733 2.465 0.810
H 1.475 -3.876 -2.218
C 1.589 -3.031 -2.896
O -0.493 -2.029 -3.469
H 2.537 -2.547 -2.665
H -2.992 1.193 1.765
C 1.493 0.946 0.619
C 1.618 -0.256 1.575
H 2.089 1.750 1.054
H 1.586 -3.391 -3.920
H -0.565 0.552 -2.218
C -2.794 1.943 0.993
C 0.508 -1.153 -1.479
C 1.084 -1.538 1.017
H 1.979 0.697 -0.321
H 1.431 -0.593 -1.637
H -1.572 -0.773 -1.711
O 0.937 -2.557 1.868
C -0.994 0.509 -0.106
H -1.151 -0.251 0.668
H 1.075 -0.047 2.499
C -0.407 2.184 1.683
C -1.731 2.910 1.491
C -2.327 1.249 -0.278
C 3.031 -0.437 1.940
H 0.179 2.271 -0.368
C 0.661 -1.929 -0.211
N 0.233 -3.234 -0.068
H -2.211 1.993 -1.073
C 0.075 1.494 0.401
C -0.690 -0.195 -1.431
H 0.361 2.881 2.027
C 0.433 -2.087 -2.695
N 0.386 -3.631 1.113
H -0.533 1.437 2.474
H -1.599 3.713 0.760
N 4.152 -0.552 2.198

Structure: CC(=O)[C@H]1C[C@@H]2CCCC[C@H]2C[C@H](C#N)c2onnc21

29
C10H17NO
H 1.476 1.944 -0.006
H -0.576 -0.500 -3.517
H -0.900 -2.209 -1.484
C -0.838 -1.264 -0.936
H 2.398 -0.089 2.072
O -2.865 -0.045 -1.329
H 2.984 0.040 0.425
H -1.620 1.001 1.443
H -2.057 0.495 -3.652
H 1.328 -1.839 0.878
C -1.749 -0.323 -1.708
C -0.329 -0.573 1.312
N -0.681 0.828 1.113
H -1.158 -2.491 0.831
C -1.284 -1.453 0.522
C 2.097 0.157 1.050
C 1.609 1.604 1.023
H -2.329 -1.179 0.654
H 2.350 2.255 1.488
H 1.303 -1.420 -1.462
C 0.276 1.725 1.744
C -1.221 0.220 -3.015
H -0.287 -0.843 2.377
H 0.420 1.490 2.812
C 1.011 -0.825 0.620
H 0.732 0.226 -1.248
C 0.639 -0.790 -0.871
H -0.102 2.745 1.678
H -0.627 1.112 -2.816

Structure: CC(=O)[C@H]1C[C@H]2CCCN[C@H]2C1

29
C10H17NO
H 2.390 0.984 -1.057
C -0.610 -0.643 0.528
H 0.455 -1.893 -3.349
H 0.986 -0.064 1.881
H -0.377 2.355 0.744
C -0.796 0.101 -0.801
H 0.789 -2.137 -1.640
H -1.709 -0.126 4.418
C -0.885 -0.333 3.742
H -1.714 0.691 -0.738
N 1.603 0.350 -1.106
C 1.562 -0.303 -2.409
H 1.328 0.407 -3.219
C 0.077 0.384 1.479
C 0.401 1.604 0.606
H -1.566 -0.997 0.917
H 0.199 1.886 -1.555
H -1.606 -1.571 -1.906
H 0.056 -0.299 4.293
H 1.358 2.057 0.867
C 0.502 -1.391 -2.382
H 0.035 -1.509 0.396
H -1.189 -0.179 -2.887
C 0.374 1.085 -0.822
O -1.528 1.697 2.685
H 2.544 -0.728 -2.616
C -0.843 0.697 2.642
H -0.977 -1.337 3.326
C -0.858 -0.787 -2.040

Structure: CC(=O)[C@H]1C[C@@H]2CCCN[C@@H]2C1

26
C9H15NO
H 0.790 2.064 1.382
H 2.104 -1.234 0.071
C 0.514 -0.556 -1.985
O 0.011 -2.297 0.790
H -1.606 -0.727 -2.525
H 1.085 -0.663 -2.905
H -2.206 -0.509 1.570
C -0.874 0.021 -2.226
H 0.426 -1.534 -1.516
C -0.014 1.299 -0.467
C -1.492 -1.080 2.163
H -2.017 1.165 -0.937
H -0.835 0.800 -3.000
C 1.806 -0.202 0.243
C 0.108 1.278 1.052
H 2.688 0.365 0.544
H -0.849 1.438 1.547
C 0.749 -0.086 1.342
H 0.015 2.318 -0.869
C -0.233 -1.251 1.352
N -1.202 0.565 -0.909
H 1.197 -0.094 2.341
C 1.165 0.440 -1.003
H 1.886 1.067 -1.525
H -1.302 -0.529 3.083
H -1.914 -2.056 2.386

Structure: CC(=O)[C@H]1C[C@H]2CCN[C@H]2C1